## Enthalpies of isomers, calculated (gas phase, 298.15 K)

### C8H11NSi (±0.02 eV)

| isomer | relative enthalpy (eV) |
| --- | --- |
| N#CC[C@@H]1C=C[C@H]([SiH3])C=C1 | 0.744 |
| C=C(C)c1cccnc1[SiH3] | 0.416 |
| Nc1ccc(/C=C/[SiH3])cc1 | 0.000 |
| C=C(C)c1ncccc1[SiH3] | 0.266 |
| [SiH3]C/C=C/c1ccncc1 | 0.294 |
| [SiH3][C@H]1N[C@@H]1c1ccccc1 | 0.825 |
| C/C(=C\[SiH3])c1ccncc1 | 0.304 |
| Nc1cccc(/C=C/[SiH3])c1 | 0.016 |

### C7H15NO (±0.008 eV)

| isomer | relative enthalpy (eV) |
| --- | --- |
| CC/C(CC(C)C)=N\O | 0.000 |
| CC/C(CC(C)C)=N/O | 0.011 |